A relaxed molecule: calculated positions (Å); atoms in no particular order

atom x y z
O1 0.981 1.025 -0.255
H2 2.609 1.965 0.613
H3 -1.315 1.623 -1.221
C4 -0.806 -0.467 -0.954
H5 0.784 -1.921 1.145
C6 1.038 -0.924 0.836
H7 -1.806 -1.555 0.278
H8 -0.489 -0.595 -1.994
C9 0.389 -0.192 -0.101
C10 2.115 -0.100 1.304
C11 -1.793 0.688 -0.952
H12 -2.633 0.474 -1.603
Br13 -2.541 0.946 0.827
C14 2.032 1.059 0.612
H15 2.847 -0.342 2.054
O16 -1.409 -1.684 -0.591

Bonds of each atom but hydrogen, with their lengths:
O1: C9 1.362, C14 1.363
C4: H8 1.095, C9 1.494, C11 1.519, O16 1.406
C6: H5 1.074, C9 1.355, C10 1.435
C9: O1 1.362, C4 1.494, C6 1.355
C10: C6 1.435, C14 1.352, H15 1.076
C11: H3 1.084, C4 1.519, H12 1.084, Br13 1.947
Br13: C11 1.947
C14: O1 1.363, H2 1.074, C10 1.352
O16: C4 1.406, H7 0.964

Aromatic bonds: O1:C9, O1:C14, C6:C9, C6:C10, C10:C14

C4 [C@@H]: H8, C11, C9 clockwise seen from O16

SMILES: O[C@@H](CBr)c1ccco1

Atoms in the order of the SMILES: O16, C4, C11, Br13, C9, C6, C10, C14, O1